Conformers (computed, gas phase, atoms numbered as in the SMILES, hydrogens last, from a machine-learned potential, ±0.4 kJ/mol):

CC(=O)[C@H](C#N)Cc1ccc(Cl)cc1

| conformer | shape | energy above the lowest (kJ/mol) |
| --- | --- | --- |
| 1 | C1-C2-C4-C5 13°; C2-C4-C7-C8 59°; C4-C7-C8-C9 84° | 0.0 |
| 2 | C1-C2-C4-C5 -44°; C2-C4-C7-C8 -172°; C4-C7-C8-C9 88° | 4.4 |
| 3 | C1-C2-C4-C5 -75°; C2-C4-C7-C8 -73°; C4-C7-C8-C9 97° | 5.0 |

CC(=O)C[C@H](C#N)C(N)=O

| conformer | shape | energy above the lowest (kJ/mol) |
| --- | --- | --- |
| 1 | C1-C2-C4-C5 -179°; C2-C4-C5-C6 65°; C4-C5-C8-N9 141°; C5-C8-N9-H17 -21° | 0.0 |
| 2 | C1-C2-C4-C5 -144°; C2-C4-C5-C6 -162°; C4-C5-C8-N9 163°; C5-C8-N9-H17 -178° | 0.0 |
| 3 | C1-C2-C4-C5 171°; C2-C4-C5-C6 -73°; C4-C5-C8-N9 137°; C5-C8-N9-H17 -4° | 2.1 |
| 4 | C1-C2-C4-C5 -172°; C2-C4-C5-C6 -164°; C4-C5-C8-N9 -100°; C5-C8-N9-H17 171°; hydrogen bond N9-H···O3 2.24 Å | 7.1 |

CC(=O)C[C@H](C#N)CC1CC1

| conformer | shape | energy above the lowest (kJ/mol) |
| --- | --- | --- |
| 1 | C1-C2-C4-C5 -173°; C2-C4-C5-C6 -164°; C4-C5-C8-C9 -175°; C5-C8-C9-C10 80° | 0.0 |
| 2 | C1-C2-C4-C5 -167°; C2-C4-C5-C6 -172°; C4-C5-C8-C9 55°; C5-C8-C9-C10 -162° | 0.9 |
| 3 | C1-C2-C4-C5 -170°; C2-C4-C5-C6 -163°; C4-C5-C8-C9 -173°; C5-C8-C9-C10 -157° | 2.3 |
| 4 | C1-C2-C4-C5 -161°; C2-C4-C5-C6 -154°; C4-C5-C8-C9 -58°; C5-C8-C9-C10 162° | 3.3 |
| 5 | C1-C2-C4-C5 162°; C2-C4-C5-C6 -68°; C4-C5-C8-C9 -178°; C5-C8-C9-C10 82° | 4.8 |

CC(=O)C[C@H](C#N)COc1ccccc1

| conformer | shape | energy above the lowest (kJ/mol) |
| --- | --- | --- |
| 1 | C1-C2-C4-C5 -168°; C2-C4-C5-C6 -167°; C4-C5-C8-O9 57°; C5-C8-O9-C10 -179°; C8-O9-C10-C11 -180° | 0.0 |
| 2 | C1-C2-C4-C5 169°; C2-C4-C5-C6 -71°; C4-C5-C8-O9 -62°; C5-C8-O9-C10 179°; C8-O9-C10-C11 -180° | 2.9 |
| 3 | C1-C2-C4-C5 -140°; C2-C4-C5-C6 -157°; C4-C5-C8-O9 -54°; C5-C8-O9-C10 177°; C8-O9-C10-C11 -1° | 3.1 |
| 4 | C1-C2-C4-C5 -174°; C2-C4-C5-C6 -166°; C4-C5-C8-O9 179°; C5-C8-O9-C10 78°; C8-O9-C10-C11 -177° | 3.2 |

CC(=O)C[C@H](C#N)Cc1ccc([N+](=O)[O-])cc1

| conformer | shape | energy above the lowest (kJ/mol) |
| --- | --- | --- |
| 1 | C1-C2-C4-C5 -167°; C2-C4-C5-C6 -174°; C4-C5-C8-C9 49°; C5-C8-C9-C10 -101°; C11-C12-N13-O14 0° | 0.0 |
| 2 | C1-C2-C4-C5 -176°; C2-C4-C5-C6 -165°; C4-C5-C8-C9 -169°; C5-C8-C9-C10 -95°; C11-C12-N13-O14 -179° | 1.6 |
| 3 | C1-C2-C4-C5 -161°; C2-C4-C5-C6 -151°; C4-C5-C8-C9 -56°; C5-C8-C9-C10 -78°; C11-C12-N13-O14 179° | 6.1 |
| 4 | C1-C2-C4-C5 -104°; C2-C4-C5-C6 59°; C4-C5-C8-C9 -64°; C5-C8-C9-C10 102°; C11-C12-N13-O14 -180° | 6.5 |
| 5 | C1-C2-C4-C5 161°; C2-C4-C5-C6 -70°; C4-C5-C8-C9 56°; C5-C8-C9-C10 -99°; C11-C12-N13-O14 -179° | 7.1 |

CC(=O)C[C@H](C#N)Cc1ccccc1

| conformer | shape | energy above the lowest (kJ/mol) |
| --- | --- | --- |
| 1 | C1-C2-C4-C5 -164°; C2-C4-C5-C6 -173°; C4-C5-C8-C9 46°; C5-C8-C9-C10 75° | 0.0 |
| 2 | C1-C2-C4-C5 -171°; C2-C4-C5-C6 -165°; C4-C5-C8-C9 -172°; C5-C8-C9-C10 -94° | 3.5 |
| 3 | C1-C2-C4-C5 -148°; C2-C4-C5-C6 -147°; C4-C5-C8-C9 -50°; C5-C8-C9-C10 -69° | 5.4 |
| 4 | C1-C2-C4-C5 165°; C2-C4-C5-C6 -70°; C4-C5-C8-C9 -62°; C5-C8-C9-C10 -70° | 6.1 |
| 5 | C1-C2-C4-C5 158°; C2-C4-C5-C6 -69°; C4-C5-C8-C9 54°; C5-C8-C9-C10 -100° | 7.1 |